**Conformers of CO[C@@H]1[C@H](C(C)C)CCC[C@H]1C (calculated, isolated molecules, atoms numbered as in the SMILES, hydrogens last, ±0.004 eV)**

| conformer | shape | energy above the lowest (eV) |
| --- | --- | --- |
| 1 | C1-O2-C3-C4 -159°; C3-C4-C5-C6 170°; O2 on C3 axial; C5 on C4 equatorial; C12 on C11 axial | 0.000 |
| 2 | C1-O2-C3-C4 -157°; C3-C4-C5-C6 149°; O2 on C3 axial; C5 on C4 equatorial; C12 on C11 axial | 0.056 |
| 3 | C1-O2-C3-C4 -158°; C3-C4-C5-C6 53° | 0.156 |
| 4 | C1-O2-C3-C4 -83°; C3-C4-C5-C6 87°; O2 on C3 equatorial; C5 on C4 axial; C12 on C11 equatorial | 0.186 |